# Conformers of C(=N/[C@]12OCCC[C@H]1CN[C@@H]1CCC[C@@H]12)/[C@H]1CCCNC1, computed (isolated molecules, atoms numbered as in the SMILES, hydrogens last, machine-learned potential, ±0.1 kcal/mol)

conformer: shape | relative energy (kcal/mol)
1: C1-N2-C3-O4 -46°; N2-C1-C16-C17 127° | 0.00
2: C1-N2-C3-O4 -44°; N2-C1-C16-C17 126° | 0.58
3: C1-N2-C3-O4 -40°; N2-C1-C16-C17 0°; N2 on C3 axial; C15 on C3 equatorial; C9 on C8 axial; N2 on C3 equatorial; O4 on C3 axial; C7 on C8 equatorial; C12 on C11 equatorial; C14 on C15 axial; C1 on C16 equatorial | 2.59
4: C1-N2-C3-O4 -41°; N2-C1-C16-C17 119° | 4.77
5: C1-N2-C3-O4 -23°; N2-C1-C16-C17 148° | 5.75